Calculated bond lengths and angles of C[C@@H](CBr)CC(C)(C)C (gas phase, atoms numbered as in the SMILES, hydrogens last):

bond,length (Å)
C1-C2,1.529
C2-C3,1.518
C3-Br4,1.950
C2-C5,1.535
C5-C6,1.538
C6-C7,1.528
C6-C8,1.528
C6-C9,1.527
C1-H10,1.092
C1-H11,1.090
C1-H12,1.088
C2-H13,1.092
C3-H14,1.088
C3-H15,1.086
C5-H16,1.093
C5-H17,1.095
C7-H18,1.091
C7-H19,1.091
C7-H20,1.091
C8-H21,1.091
C8-H22,1.091
C8-H23,1.090
C9-H24,1.091
C9-H25,1.091
C9-H26,1.091

angle,value (degrees)
C1-C2-C3,107.3
C1-C2-C5,111.9
C3-C2-C5,111.6
C2-C3-Br4,112.6
C2-C5-C6,116.8
C5-C6-C7,107.6
C5-C6-C8,110.2
C5-C6-C9,111.9
C7-C6-C8,108.7
C7-C6-C9,108.9
C8-C6-C9,109.4